Calculated conformers (gas phase, atoms numbered as in the SMILES, hydrogens last, from a machine-learned potential, ±0.4 kJ/mol)

NC(=O)COC(=O)c1cc(C(=O)CC2CCNCC2)ncn1:

conformer	shape	relative energy (kJ/mol)
1	H23-N1-C2-O3 179°; N1-C2-C4-O5 0°; C2-C4-O5-C6 180°; C4-O5-C6-O7 0°; O5-C6-C8-C9 -180°; C13 on C14 equatorial	0.0
2	H23-N1-C2-O3 179°; N1-C2-C4-O5 2°; C2-C4-O5-C6 -176°; C4-O5-C6-O7 -1°; O5-C6-C8-C9 -180°; C13 on C14 equatorial	0.9
3	H23-N1-C2-O3 2°; N1-C2-C4-O5 -5°; C2-C4-O5-C6 -93°; C4-O5-C6-O7 1°; O5-C6-C8-C9 10°; C13 on C14 equatorial	13.3
4	H23-N1-C2-O3 -10°; N1-C2-C4-O5 -159°; C2-C4-O5-C6 67°; C4-O5-C6-O7 6°; O5-C6-C8-C9 10°; C13 on C14 equatorial	15.0
5	H23-N1-C2-O3 10°; N1-C2-C4-O5 162°; C2-C4-O5-C6 -68°; C4-O5-C6-O7 -6°; O5-C6-C8-C9 -14°; C13 on C14 equatorial	15.6

NC(=O)COC(=O)c1cnccc1CCCn1cnnn1:

conformer	shape	relative energy (kJ/mol)
1	H22-N1-C2-O3 172°; N1-C2-C4-O5 -9°; C2-C4-O5-C6 -86°; C4-O5-C6-O7 3°; O5-C6-C8-C9 31°	0.0
2	H22-N1-C2-O3 6°; N1-C2-C4-O5 153°; C2-C4-O5-C6 -70°; C4-O5-C6-O7 -7°; O5-C6-C8-C9 141°	3.9
3	H22-N1-C2-O3 -4°; N1-C2-C4-O5 9°; C2-C4-O5-C6 88°; C4-O5-C6-O7 -1°; O5-C6-C8-C9 -19°	4.4
4	H22-N1-C2-O3 -161°; N1-C2-C4-O5 -151°; C2-C4-O5-C6 71°; C4-O5-C6-O7 2°; O5-C6-C8-C9 -144°	4.8
5	H22-N1-C2-O3 0°; N1-C2-C4-O5 -7°; C2-C4-O5-C6 174°; C4-O5-C6-O7 -2°; O5-C6-C8-C9 -22°	8.2

NC(=O)CO[C@]1(/C=N/O)CCSC1:

conformer	shape	relative energy (kJ/mol)
1	H14-N1-C2-O3 -173°; N1-C2-C4-O5 13°; C2-C4-O5-C6 -118°; C4-O5-C6-C7 -57°; O5-C6-C7-N8 124°	0.0
2	H14-N1-C2-O3 177°; N1-C2-C4-O5 6°; C2-C4-O5-C6 -167°; C4-O5-C6-C7 71°; O5-C6-C7-N8 -108°	7.2
3	H14-N1-C2-O3 173°; N1-C2-C4-O5 -9°; C2-C4-O5-C6 152°; C4-O5-C6-C7 -74°; O5-C6-C7-N8 -4°	9.1
4	H14-N1-C2-O3 -176°; N1-C2-C4-O5 15°; C2-C4-O5-C6 102°; C4-O5-C6-C7 70°; O5-C6-C7-N8 -108°	9.9
5	H14-N1-C2-O3 5°; N1-C2-C4-O5 -10°; C2-C4-O5-C6 -102°; C4-O5-C6-C7 58°; O5-C6-C7-N8 -101°	10.6

NC(=O)CO[C@]1(/C=N\O)CCSC1:

conformer	shape	relative energy (kJ/mol)
1	H14-N1-C2-O3 -175°; N1-C2-C4-O5 -5°; C2-C4-O5-C6 138°; C4-O5-C6-C7 67°; O5-C6-C7-N8 177°	0.0
2	H14-N1-C2-O3 -1°; N1-C2-C4-O5 0°; C2-C4-O5-C6 109°; C4-O5-C6-C7 73°; O5-C6-C7-N8 179°	0.2
3	H14-N1-C2-O3 -176°; N1-C2-C4-O5 -4°; C2-C4-O5-C6 159°; C4-O5-C6-C7 -75°; O5-C6-C7-N8 -176°	0.5
4	H14-N1-C2-O3 2°; N1-C2-C4-O5 -19°; C2-C4-O5-C6 150°; C4-O5-C6-C7 -67°; O5-C6-C7-N8 -53°	3.2
5	H14-N1-C2-O3 -174°; N1-C2-C4-O5 -12°; C2-C4-O5-C6 -96°; C4-O5-C6-C7 172°; O5-C6-C7-N8 -60°; hydrogen bond N1-H···O9 2.07 Å	5.6

NC(=O)CO[C@H]1[C@@H](N)c2onc(OCc3cocn3)c2[C@H]1NO:

conformer	shape	relative energy (kJ/mol)
1	H24-N1-C2-O3 1°; N1-C2-C4-O5 -10°; C2-C4-O5-C6 -77°; C4-O5-C6-C7 141°; C6-C7-N8-H30 65°; hydrogen bond N1-H···N8 2.05 Å; hydrogen bond O23-H···O5 2.16 Å	0.0
2	H24-N1-C2-O3 0°; N1-C2-C4-O5 -5°; C2-C4-O5-C6 -92°; C4-O5-C6-C7 102°; C6-C7-N8-H30 170°; hydrogen bond N1-H···N8 2.02 Å; hydrogen bond O23-H···O5 2.18 Å	1.8
3	H24-N1-C2-O3 172°; N1-C2-C4-O5 -178°; C2-C4-O5-C6 72°; C4-O5-C6-C7 69°; C6-C7-N8-H30 54°; hydrogen bond N8-H···O23 2.21 Å; hydrogen bond O23-H···N19 2.06 Å	7.6
4	H24-N1-C2-O3 -179°; N1-C2-C4-O5 3°; C2-C4-O5-C6 -173°; C4-O5-C6-C7 160°; C6-C7-N8-H30 59°	10.1
5	H24-N1-C2-O3 0°; N1-C2-C4-O5 147°; C2-C4-O5-C6 155°; C4-O5-C6-C7 144°; C6-C7-N8-H30 177°; hydrogen bond O23-H···O3 1.82 Å	10.5

NC(=O)CO[C@H]1[C@@H](N)c2onc(OCc3cocn3)c2[C@@H]1NO:

conformer	shape	relative energy (kJ/mol)
1	H24-N1-C2-O3 -6°; N1-C2-C4-O5 -54°; C2-C4-O5-C6 -61°; C4-O5-C6-C7 167°; C6-C7-N8-H30 -53°; hydrogen bond O23-H···O3 2.07 Å	0.0
2	H24-N1-C2-O3 -179°; N1-C2-C4-O5 9°; C2-C4-O5-C6 93°; C4-O5-C6-C7 78°; C6-C7-N8-H30 -42°; hydrogen bond N1-H···O23 2.21 Å	9.2
3	H24-N1-C2-O3 3°; N1-C2-C4-O5 11°; C2-C4-O5-C6 79°; C4-O5-C6-C7 77°; C6-C7-N8-H30 52°; hydrogen bond N1-H···O23 2.02 Å	10.7
4	H24-N1-C2-O3 -172°; N1-C2-C4-O5 -43°; C2-C4-O5-C6 -61°; C4-O5-C6-C7 -175°; C6-C7-N8-H30 61°	13.2
5	H24-N1-C2-O3 -179°; N1-C2-C4-O5 -7°; C2-C4-O5-C6 174°; C4-O5-C6-C7 162°; C6-C7-N8-H30 -60°	18.0